Isomers of C10H14O (calculated, gas phase, 298.15 K, ±0.009 eV):

isomer: relative enthalpy (eV)
C#CC/C=C\OCC1CCC1: 0.043
C#CC/C=C/OCC1CCC1: 0.000